Reaction thermochemistry, computed (isolated molecules, 298.15 K, ±3 kJ/mol)

reaction: type | reaction enthalpy (kJ/mol)
- C=COC(=O)CBr + chlorine, ClCl ⇌ C=COC(=O)C(Cl)Br + hydrogen chloride, Cl: chlorination of a saturated carbon | -95.9
- C=COC(=O)CBr + hydrogen bromide, Br ⇌ O=C(CBr)OCCBr: addition of hydrogen bromide to the C=C bond | -68.2
- C=COC(=O)CC#N + water, O ⇌ CC(O)OC(=O)CC#N: addition of water to the C=C bond | -88.6
- C=COC(=O)CC#N + hydrogen chloride, Cl ⇌ N#CCC(=O)OCCCl: addition of hydrogen chloride to the C=C bond | -58.4
- C=COC(=O)CC(=C)C + hydrogen, [H][H] ⇌ C=C(C)CC(=O)OCC: hydrogenation of the C=C bond | -127.6
- C=COC(=O)CC(=C)C + chlorine, ClCl ⇌ C=COC(=O)CC(=C)CCl + hydrogen chloride, Cl: chlorination of a saturated carbon | -117.1
- C=COC(=O)CC(=O)OC + hydrogen chloride, Cl ⇌ COC(=O)CC(=O)OC(C)Cl: addition of hydrogen chloride to the C=C bond | -74.2
- C=COC(=O)CC(=O)OC + water, O ⇌ C=COC(=O)CC(=O)O + methanol, CO: hydrolysis of the C(=O)-O bond | 21.9
- C=COC(=O)CC(C)(C)C + hydrogen bromide, Br ⇌ CC(C)(C)CC(=O)OCCBr: addition of hydrogen bromide to the C=C bond | -67.5
- C=COC(=O)CC(C)(C)C + 1,3-butadiene, C=CC=C ⇌ CC(C)(C)CC(=O)OC1CC=CCC1: Diels-Alder reaction with 1,3-butadiene | -176.0
- C=COC(=O)CC1CC1 + water, O ⇌ vinyl alcohol, C=CO + carboxymethylcyclopropane, O=C(O)CC1CC1: hydrolysis of the C(=O)-O bond | 0.3
- C=COC(=O)CC1CC1 + methane, C ⇌ C=COC=O + ethylcyclopropane, CCC1CC1: exchange of groups with methane | 41.0